## Conformers (calculated, gas phase, atoms numbered as in the SMILES, hydrogens last, machine-learned potential, ±0.4 kJ/mol)

### C#CC1=CCC[C@H]1C#CC

{"conformer": "1", "shape": "differs in other angles", "relative_energy_kj_per_mol": 0.00}
{"conformer": "2", "shape": "differs in other angles", "relative_energy_kj_per_mol": 0.46}

### C#CC1=CCC[C@H]1C(=C)C

{"conformer": "1", "shape": "C6-C7-C8-C9 -122°", "relative_energy_kj_per_mol": 0.00}
{"conformer": "2", "shape": "C6-C7-C8-C9 99°", "relative_energy_kj_per_mol": 4.23}

### C#CC1=CCC[C@H]1CN

{"conformer": "1", "shape": "C6-C7-C8-N9 60°; C7-C8-N9-H19 -174°", "relative_energy_kj_per_mol": 0.00}
{"conformer": "2", "shape": "C6-C7-C8-N9 -64°; C7-C8-N9-H19 -176°", "relative_energy_kj_per_mol": 2.99}
{"conformer": "3", "shape": "C6-C7-C8-N9 179°; C7-C8-N9-H19 -58°", "relative_energy_kj_per_mol": 3.79}
{"conformer": "4", "shape": "C6-C7-C8-N9 58°; C7-C8-N9-H19 -84°", "relative_energy_kj_per_mol": 8.51}
{"conformer": "5", "shape": "C6-C7-C8-N9 174°; C7-C8-N9-H19 60°", "relative_energy_kj_per_mol": 12.68}

### C#CC1=CCC[C@H]1COC

{"conformer": "1", "shape": "C6-C7-C8-O9 -69°; C7-C8-O9-C10 -179°", "relative_energy_kj_per_mol": 0.00}
{"conformer": "2", "shape": "C6-C7-C8-O9 -62°; C7-C8-O9-C10 179°", "relative_energy_kj_per_mol": 0.02}
{"conformer": "3", "shape": "C6-C7-C8-O9 52°; C7-C8-O9-C10 177°", "relative_energy_kj_per_mol": 0.15}
{"conformer": "4", "shape": "C6-C7-C8-O9 -66°; C7-C8-O9-C10 -78°", "relative_energy_kj_per_mol": 3.95}
{"conformer": "5", "shape": "C6-C7-C8-O9 52°; C7-C8-O9-C10 103°", "relative_energy_kj_per_mol": 4.99}

### C#CC1=CCC[C@H]1N(C)C

{"conformer": "1", "shape": "C6-C7-N8-C9 -168°", "relative_energy_kj_per_mol": 0.00}
{"conformer": "2", "shape": "C6-C7-N8-C9 53°", "relative_energy_kj_per_mol": 0.01}
{"conformer": "3", "shape": "C6-C7-N8-C9 -77°", "relative_energy_kj_per_mol": 4.09}
{"conformer": "4", "shape": "C6-C7-N8-C9 -170°", "relative_energy_kj_per_mol": 8.80}

### C#CC1=CCC[C@H]1OC(F)(F)F

{"conformer": "1", "shape": "C6-C7-O8-C9 -100°; C7-O8-C9-F10 56°", "relative_energy_kj_per_mol": 0.00}
{"conformer": "2", "shape": "C6-C7-O8-C9 -174°; C7-O8-C9-F10 45°", "relative_energy_kj_per_mol": 6.44}
{"conformer": "3", "shape": "C6-C7-O8-C9 72°; C7-O8-C9-F10 -168°", "relative_energy_kj_per_mol": 8.82}
{"conformer": "4", "shape": "C6-C7-O8-C9 49°; C7-O8-C9-F10 -81°", "relative_energy_kj_per_mol": 13.90}